A relaxed molecule, computed positions (Å). Atoms in the order of the SMILES, hydrogens last

atom,x (Å),y (Å),z (Å)
C1,1.030,-3.851,-0.883
C2,1.613,-2.802,-0.309
C3,0.987,-1.448,-0.139
O4,-0.287,-1.473,-0.761
C5,-0.907,-0.278,-0.954
C6,-0.478,0.944,-0.636
C7,-1.278,2.176,-0.943
C8,-0.519,3.080,-1.913
C9,-1.613,2.936,0.339
C10,0.894,-1.115,1.336
C11,1.833,-0.368,1.917
C12,-0.251,-1.729,2.080
H13,0.033,-3.780,-1.293
H14,1.549,-4.796,-0.955
H15,2.612,-2.882,0.103
H16,1.617,-0.700,-0.636
H17,-1.862,-0.432,-1.441
H18,0.468,1.093,-0.132
H19,-2.213,1.868,-1.418
H20,-1.087,3.986,-2.130
H21,-0.317,2.566,-2.851
H22,0.437,3.382,-1.481
H23,-0.697,3.238,0.850
H24,-2.189,2.315,1.024
H25,-2.187,3.836,0.119
H26,1.823,-0.181,2.982
H27,2.636,0.073,1.341
H28,-0.291,-2.804,1.906
H29,-1.196,-1.310,1.731
H30,-0.158,-1.545,3.148

Bonds of each atom but hydrogen, with their lengths:
C1: C2 1.330, H13 1.080, H14 1.081
C2: C1 1.330, C3 1.501, H15 1.084
C3: C2 1.501, O4 1.418, C10 1.515, H16 1.097
O4: C3 1.418, C5 1.360
C5: O4 1.360, C6 1.334, H17 1.083
C6: C5 1.334, C7 1.501, H18 1.082
C7: C6 1.501, C8 1.528, C9 1.528, H19 1.093
C8: C7 1.528, H20 1.091, H21 1.089, H22 1.092
C9: C7 1.528, H23 1.092, H24 1.089, H25 1.090
C10: C3 1.515, C11 1.333, C12 1.497
C11: C10 1.333, H26 1.081, H27 1.082
C12: C10 1.497, H28 1.090, H29 1.091, H30 1.088

Double bonds: C1=C2, C5=C6, C10=C11

SMILES: C=C[C@@H](O/C=C/C(C)C)C(=C)C